**Electron affinities of radicals, computed (gas phase, 298.15 K, from a machine-learned potential, ±2 kJ/mol)**

| radical | anion | electron affinity (kJ/mol) |
| --- | --- | --- |
| c1nc2c(s1)CCC[N]2 | c1nc2c(s1)CCC[N-]2 | 138.4 |